Computed enthalpies of isomers (gas phase, 298.15 K)

**C11H13FN2O3 (±1.1 kJ/mol)**

isomer: ΔH relative to the lowest isomer listed (kJ/mol)
C/C=C/c1cc(CCOC)nc([N+](=O)[O-])c1F: 0.0
C/C=C\c1cc(CCOC)nc([N+](=O)[O-])c1F: 5.7

**C8H11N3O (±2 kJ/mol)**

CCc1ncc(CC(N)=O)cn1: 0.0
CC(=O)Nc1ccc(CN)cn1: 5.6
CC(=O)Nc1cccnc1CN: 9.2
Cc1nc(C#N)oc1NC(C)C: 128.0

**C13H16N2O2 (±3 kJ/mol)**

C[C@H](CCC#N)OC(=O)Cc1ccc(N)cc1: 0.0
C[C@H](Cc1ccc(C#N)cc1)OC(=O)CCN: 8.3
C[C@H](CCN)OC(=O)Cc1ccc(C#N)cc1: 26.4
CN(Cc1ccc(C#N)cc1)C(=O)CCCO: 44.6
COc1ccc(CC(=O)N(C)CCC#N)cc1: 80.8
CO/C(Cc1ccc(C#N)cc1)=N/CCCO: 119.9
CO/C(CCCO)=N/Cc1ccc(C#N)cc1: 125.3
COCC/C(=N\Cc1ccc(C#N)cc1)OC: 167.1